Calculated positions (Å) and forces (eV/Å, ±0.009), one bond to hydrogen stretched or pressed. Atoms in the order of the SMILES, hydrogens last

| molecule | bond | relaxed length (Å) | length (Å) | force on H, away from its neighbour (eV/Å) | energy above the relaxed shape (eV) |
| --- | --- | --- | --- | --- | --- |
| C#CCCC(=O)OC(=O)Cc1ccc(Cl)cc1 | C10–H23 | 1.09 | 1.00 | 3.76 | 0.15 |

## C#CCCC(=O)OC(=O)Cc1ccc(Cl)cc1

C1: at (1.12, -4.36, -0.42); force (0.00, 0.01, 0.00)
C2: at (0.86, -3.22, -0.12); force (0.00, -0.01, 0.00)
C3: at (0.52, -1.85, 0.26); force (-0.03, -0.02, 0.00)
C4: at (-0.41, -1.84, 1.48); force (0.00, 0.01, 0.01)
C5: at (-0.80, -0.44, 1.86); force (0.07, -0.01, -0.01)
O6: at (-1.92, -0.01, 1.93); force (-0.04, 0.05, 0.00)
O7: at (0.31, 0.30, 2.18); force (-0.02, -0.01, 0.01)
C8: at (0.23, 1.69, 2.25); force (0.12, 0.01, 0.03)
O9: at (0.83, 2.24, 3.11); force (-0.03, -0.02, -0.02)
C10: at (-0.53, 2.38, 1.14); force (3.45, 0.12, -0.81)
C11: at (-0.29, 1.78, -0.22); force (0.08, 0.01, -0.01)
C12: at (-1.34, 1.25, -0.96); force (-0.01, 0.01, 0.03)
C13: at (-1.11, 0.69, -2.22); force (0.03, 0.00, -0.02)
C14: at (0.18, 0.65, -2.72); force (0.02, 0.01, 0.03)
Cl15: at (0.47, -0.05, -4.27); force (0.00, -0.01, -0.02)
C16: at (1.24, 1.18, -1.99); force (-0.03, 0.00, 0.01)
C17: at (1.00, 1.74, -0.75); force (0.01, -0.01, -0.03)
H18: at (1.36, -5.36, -0.69); force (0.00, 0.00, 0.00)
H19: at (0.04, -1.35, -0.58); force (0.01, 0.00, 0.00)
H20: at (1.43, -1.30, 0.49); force (0.01, 0.02, 0.00)
H21: at (0.10, -2.30, 2.33); force (0.00, 0.00, 0.00)
H22: at (-1.32, -2.40, 1.28); force (0.00, -0.01, 0.00)
H23: at (-1.50, 2.35, 1.37); force (-3.67, -0.13, 0.83)
H24: at (-0.21, 3.42, 1.18); force (0.05, -0.02, -0.02)
H25: at (-2.34, 1.26, -0.56); force (-0.01, 0.00, 0.00)
H26: at (-1.93, 0.28, -2.80); force (-0.01, 0.00, 0.00)
H27: at (2.24, 1.14, -2.40); force (0.00, 0.00, -0.01)
H28: at (1.83, 2.14, -0.18); force (0.00, 0.00, 0.00)